**Bonds broken and formed, calculated (isolated molecules, 298.15 K, bond dissociation enthalpies in kJ/mol, from a machine-learned potential, ±2 kJ/mol)**

CC(=O)NN1CCOC(C(F)(F)F)C1 + N -> NN1CCOC(C(F)(F)F)C1 + CC(N)=O: ΔH 10.0 kJ/mol
  broken: N-N in CC(=O)NN1CCOC(C(F)(F)F)C1 298.0, N-H in N 448.6
  formed: N-N in NN1CCOC(C(F)(F)F)C1 269.7, N-H in CC(N)=O 466.9

C=C(C)CC(=O)C=[N+]=[N-] + N -> [N-]=[N+]=CN + C=C(C)CC=O: ΔH 108.9 kJ/mol
  broken: C-C in C=C(C)CC(=O)C=[N+]=[N-] 369.5, N-H in N 448.6
  formed: C-N in [N-]=[N+]=CN 337.4, C-H in C=C(C)CC=O 371.8